## Proton affinities, computed (isolated molecules, 298.15 K, machine-learned potential, ±0.4 kcal/mol)

### COC(O)CC=O

{"ion_formed": "C[OH+]C(O)CC=O", "atom": "O", "proton_affinity_kcal_per_mol": 201.2}
{"ion_formed": "COC(O)CC=[OH+]", "atom": "O", "proton_affinity_kcal_per_mol": 198.7}
{"ion_formed": "COC([OH2+])CC=O", "atom": "O", "proton_affinity_kcal_per_mol": 195.6}

### COCC(O)CC=O

{"ion_formed": "C[OH+]CC(O)CC=O", "atom": "O", "proton_affinity_kcal_per_mol": 209.1}
{"ion_formed": "COCC(O)CC=[OH+]", "atom": "O", "proton_affinity_kcal_per_mol": 207.7}
{"ion_formed": "COCC([OH2+])CC=O", "atom": "O", "proton_affinity_kcal_per_mol": 205.4}

### CS(=O)C(O)CC=O

{"ion_formed": "CS(=[OH+])C(O)CC=O", "atom": "O", "proton_affinity_kcal_per_mol": 212.4}

### CSC(O)CC=O

{"ion_formed": "C[SH+]C(O)CC=O", "atom": "S", "proton_affinity_kcal_per_mol": 202.3}
{"ion_formed": "CSC([OH2+])CC=O", "atom": "O", "proton_affinity_kcal_per_mol": 198.3}
{"ion_formed": "CSC(O)CC=[OH+]", "atom": "O", "proton_affinity_kcal_per_mol": 198.3}

### N#CCC(O)CC=O

{"ion_formed": "N#CCC(O)CC=[OH+]", "atom": "O", "proton_affinity_kcal_per_mol": 192.7}
{"ion_formed": "[NH+]#CCC(O)CC=O", "atom": "N", "proton_affinity_kcal_per_mol": 190.7}

### NC(=O)C(O)CC=O

{"ion_formed": "NC(=[OH+])C(O)CC=O", "atom": "O", "proton_affinity_kcal_per_mol": 213.7}
{"ion_formed": "NC(=O)C([OH2+])CC=O", "atom": "O", "proton_affinity_kcal_per_mol": 198.7}

### O=CCC(O)B(O)O

{"ion_formed": "O=CCC([OH2+])B(O)O", "atom": "O", "proton_affinity_kcal_per_mol": 200.6}
{"ion_formed": "OB(O)C(O)CC=[OH+]", "atom": "O", "proton_affinity_kcal_per_mol": 188.4}
{"ion_formed": "O=CCC(O)B(O)[OH2+]", "atom": "O", "proton_affinity_kcal_per_mol": 185.3}

### O=CCC(O)Br

{"ion_formed": "OC(Br)CC=[OH+]", "atom": "O", "proton_affinity_kcal_per_mol": 191.3}

### O=CCC(O)CC(=O)O

{"ion_formed": "O=CCC([OH2+])CC(=O)O", "atom": "O", "proton_affinity_kcal_per_mol": 206.2}
{"ion_formed": "O=CCC(O)CC(O)=[OH+]", "atom": "O", "proton_affinity_kcal_per_mol": 206.0}

### O=CCC(O)CO

{"ion_formed": "O=CCC(O)C[OH2+]", "atom": "O", "proton_affinity_kcal_per_mol": 204.8}
{"ion_formed": "OCC(O)CC=[OH+]", "atom": "O", "proton_affinity_kcal_per_mol": 202.3}
{"ion_formed": "O=CCC([OH2+])CO", "atom": "O", "proton_affinity_kcal_per_mol": 201.2}

### O=CCC(O)Cl

{"ion_formed": "OC(Cl)CC=[OH+]", "atom": "O", "proton_affinity_kcal_per_mol": 189.8}

### O=CCC(O)S

{"ion_formed": "OC(S)CC=[OH+]", "atom": "O", "proton_affinity_kcal_per_mol": 196.0}
{"ion_formed": "O=CCC([OH2+])S", "atom": "O", "proton_affinity_kcal_per_mol": 194.8}
{"ion_formed": "O=CCC(O)[SH2+]", "atom": "S", "proton_affinity_kcal_per_mol": 190.6}